Computed reaction thermochemistry (isolated molecules, 298.15 K, machine-learned potential, ±0.9 kcal/mol)

reaction                                                                                              reaction enthalpy (kcal/mol)
C=CCC(C=C)OC(=O)Cc1ccccc1 + ClCl (chlorine) = C=CCC(C=C)OC(=O)Cc1ccc(Cl)cc1 + Cl (hydrogen chloride)  -29.5
C=CCC(C=C)OC(=O)Cc1ccccc1 + Br (hydrogen bromide) = C=CC(CC(C)Br)OC(=O)Cc1ccccc1                      -20.7